Conformers, computed (isolated molecules, atoms numbered as in the SMILES, hydrogens last, ±0.4 kJ/mol)

OB(O)[C@H]1CCNc2ccccc2C1:

conformer	shape	relative energy (kJ/mol)
1	H15-O1-B2-O3 -175°; O1-B2-O3-H16 1°; O1-B2-C4-C5 -116°	0.0
2	H15-O1-B2-O3 0°; O1-B2-O3-H16 -2°; O1-B2-C4-C5 12°	16.9
3	H15-O1-B2-O3 1°; O1-B2-O3-H16 -1°; O1-B2-C4-C5 -144°	19.4
4	H15-O1-B2-O3 0°; O1-B2-O3-H16 -1°; O1-B2-C4-C5 -130°	19.6
5	H15-O1-B2-O3 0°; O1-B2-O3-H16 0°; O1-B2-C4-C5 22°	28.0

OB(O)[C@H]1CCO[C@H]([C@H](O)C2CCCC2)CC1:

conformer	shape	relative energy (kJ/mol)
1	H18-O1-B2-O3 180°; O1-B2-O3-H19 0°; O1-B2-C4-C5 -123°; O7-C8-C9-O10 178°; C8-C9-O10-H27 -72°	0.0
2	H18-O1-B2-O3 180°; O1-B2-O3-H19 0°; O1-B2-C4-C5 -14°; O7-C8-C9-O10 180°; C8-C9-O10-H27 79°	1.0
3	H18-O1-B2-O3 0°; O1-B2-O3-H19 180°; O1-B2-C4-C5 -16°; O7-C8-C9-O10 57°; C8-C9-O10-H27 -44°; hydrogen bond O10-H···O7 2.26 Å	1.4
4	H18-O1-B2-O3 -180°; O1-B2-O3-H19 180°; O1-B2-C4-C5 -115°; O7-C8-C9-O10 -69°; C8-C9-O10-H27 -88°	13.7
5	H18-O1-B2-O3 0°; O1-B2-O3-H19 -1°; O1-B2-C4-C5 -17°; O7-C8-C9-O10 -180°; C8-C9-O10-H27 175°	21.3